Conformers, calculated (isolated molecules, atoms numbered as in the SMILES, hydrogens last, ±0.1 kcal/mol):

**CP(C)[C@@H]1C(=O)NC(=O)[C@H]1[Si](C)(C)C**

{"conformer": "1", "shape": "C1-P2-C4-C5 43°; C8-C10-Si11-C12 174°", "energy_above_the_lowest_kcal_per_mol": 0.00}
{"conformer": "2", "shape": "C1-P2-C4-C5 -173°; C8-C10-Si11-C12 174°", "energy_above_the_lowest_kcal_per_mol": 0.72}
{"conformer": "3", "shape": "C1-P2-C4-C5 170°; C8-C10-Si11-C12 56°", "energy_above_the_lowest_kcal_per_mol": 2.26}

**O=C[C@H]1CC[C@@H]([SiH3])CC1**

{"conformer": "1", "shape": "O1-C2-C3-C4 7°; C2 on C3 axial; Si7 on C6 equatorial", "energy_above_the_lowest_kcal_per_mol": 0.00}
{"conformer": "2", "shape": "O1-C2-C3-C4 119°; C2 on C3 axial; Si7 on C6 equatorial", "energy_above_the_lowest_kcal_per_mol": 2.49}
{"conformer": "3", "shape": "O1-C2-C3-C4 -118°", "energy_above_the_lowest_kcal_per_mol": 5.18}
{"conformer": "4", "shape": "O1-C2-C3-C4 -125°", "energy_above_the_lowest_kcal_per_mol": 5.27}
{"conformer": "5", "shape": "O1-C2-C3-C4 -5°", "energy_above_the_lowest_kcal_per_mol": 5.32}

**N#CC[C@@](N)(C#N)Cc1ccncc1**

{"conformer": "1", "shape": "C2-C3-C4-N5 -58°; C3-C4-N5-H17 -179°; C3-C4-C8-C9 176°; C4-C8-C9-C10 -95°", "energy_above_the_lowest_kcal_per_mol": 0.00}
{"conformer": "2", "shape": "C2-C3-C4-N5 63°; C3-C4-N5-H17 -176°; C3-C4-C8-C9 -55°; C4-C8-C9-C10 99°", "energy_above_the_lowest_kcal_per_mol": 0.23}
{"conformer": "3", "shape": "C2-C3-C4-N5 176°; C3-C4-N5-H17 -176°; C3-C4-C8-C9 175°; C4-C8-C9-C10 -95°", "energy_above_the_lowest_kcal_per_mol": 0.31}
{"conformer": "4", "shape": "C2-C3-C4-N5 -55°; C3-C4-N5-H17 63°; C3-C4-C8-C9 -55°; C4-C8-C9-C10 101°", "energy_above_the_lowest_kcal_per_mol": 0.60}
{"conformer": "5", "shape": "C2-C3-C4-N5 61°; C3-C4-N5-H17 -64°; C3-C4-C8-C9 176°; C4-C8-C9-C10 -95°", "energy_above_the_lowest_kcal_per_mol": 0.96}

**C=C(C)c1cccc(-c2ccc(C#N)cc2)c1**

{"conformer": "1", "shape": "C1-C2-C4-C5 148°; C7-C8-C9-C10 -38°", "energy_above_the_lowest_kcal_per_mol": 0.00}
{"conformer": "2", "shape": "C1-C2-C4-C5 -28°; C7-C8-C9-C10 141°", "energy_above_the_lowest_kcal_per_mol": 0.02}

**O=C(O)[C@@H]1CCCC[C@H]1C(F)(F)F**

{"conformer": "1", "shape": "O1-C2-O3-H14 1°; O1-C2-C4-C5 66°; C8-C9-C10-F11 62°; C2 on C4 equatorial; C10 on C9 equatorial", "energy_above_the_lowest_kcal_per_mol": 0.00}
{"conformer": "2", "shape": "O1-C2-O3-H14 -2°; O1-C2-C4-C5 -105°; C8-C9-C10-F11 61°; C2 on C4 equatorial; C10 on C9 equatorial", "energy_above_the_lowest_kcal_per_mol": 0.54}
{"conformer": "3", "shape": "O1-C2-O3-H14 1°; O1-C2-C4-C5 128°; C8-C9-C10-F11 -177°; C2 on C4 axial; C10 on C9 axial", "energy_above_the_lowest_kcal_per_mol": 1.00}
{"conformer": "4", "shape": "O1-C2-O3-H14 -1°; O1-C2-C4-C5 -9°; C8-C9-C10-F11 -56°; C2 on C4 axial; C10 on C9 axial", "energy_above_the_lowest_kcal_per_mol": 1.85}

**O=NCCC(F)F**

{"conformer": "1", "shape": "O1-N2-C3-C4 1°; N2-C3-C4-C5 179°; C3-C4-C5-F6 -59°", "energy_above_the_lowest_kcal_per_mol": 0.00}
{"conformer": "2", "shape": "O1-N2-C3-C4 -2°; N2-C3-C4-C5 74°; C3-C4-C5-F6 58°", "energy_above_the_lowest_kcal_per_mol": 0.01}
{"conformer": "3", "shape": "O1-N2-C3-C4 134°; N2-C3-C4-C5 66°; C3-C4-C5-F6 62°", "energy_above_the_lowest_kcal_per_mol": 0.72}
{"conformer": "4", "shape": "O1-N2-C3-C4 122°; N2-C3-C4-C5 171°; C3-C4-C5-F6 -58°", "energy_above_the_lowest_kcal_per_mol": 0.76}
{"conformer": "5", "shape": "O1-N2-C3-C4 140°; N2-C3-C4-C5 -81°; C3-C4-C5-F6 55°", "energy_above_the_lowest_kcal_per_mol": 1.34}